Bond dissociation enthalpy by substituent (calculated, gas phase, 298.15 K, ±0.5 kcal/mol)

substituent: molecule | product | bond dissociation enthalpy (kcal/mol)
fluoro: C=COCF | [CH]=C + [O]CF | 96.9
hydroxy: C=COCO | [CH]=C + [O]CO | 98.3
phenoxy: C=COCOc1ccccc1 | [CH]=C + [O]COc1ccccc1 | 99.3
carbamoyl: C=COCC(N)=O | [CH]=C + NC(=O)C[O] | 100.2
acetamido: C=COCNC(C)=O | [CH]=C + CC(=O)NC[O] | 100.5
propynyl: C=COCC#CC | [CH]=C + CC#CC[O] | 100.9
H: C=COC | [CH]=C + C[O] | 101.1
allyl: C=CCCOC=C | C=CCC[O] + [CH]=C | 101.2
cyanomethyl: C=COCCC#N | [CH]=C + N#CCC[O] | 101.3
carboxymethyl: C=COCCC(=O)O | [CH]=C + [O]CCC(=O)O | 101.4
2-oxopropyl: C=COCCC(C)=O | [CH]=C + CC(=O)CC[O] | 101.5
cyano: C=COCC#N | [CH]=C + N#CC[O] | 101.8

tert-butyl: CC(C)(C)CNCC(F)(F)F | CC(C)(C)C[N]CC(F)(F)F + [H] | 94.5
H: CNCC(F)(F)F | C[N]CC(F)(F)F + [H] | 95.3
methyl: CCNCC(F)(F)F | CC[N]CC(F)(F)F + [H] | 95.3
hydroxymethyl: OCCNCC(F)(F)F | OCC[N]CC(F)(F)F + [H] | 95.9
vinyl: C=CCNCC(F)(F)F | C=CC[N]CC(F)(F)F + [H] | 96.3
dimethylamino: CN(C)CNCC(F)(F)F | CN(C)C[N]CC(F)(F)F + [H] | 96.3
trifluoromethyl: FC(F)(F)CNCC(F)(F)F | FC(F)(F)C[N]CC(F)(F)F + [H] | 97.7
methoxy: COCNCC(F)(F)F | COC[N]CC(F)(F)F + [H] | 98.2
acetamido: CC(=O)NCNCC(F)(F)F | CC(=O)NC[N]CC(F)(F)F + [H] | 98.3
methoxycarbonyl: COC(=O)CNCC(F)(F)F | COC(=O)C[N]CC(F)(F)F + [H] | 98.3
fluoro: FCNCC(F)(F)F | FC[N]CC(F)(F)F + [H] | 100.2
chloro: FC(F)(F)CNCCl | FC(F)(F)C[N]CCl + [H] | 100.2

phenoxy: CC(=O)OCC#COc1ccccc1 | [CH2]OC(C)=O + [C]#COc1ccccc1 | 115.2
aminomethyl: CC(=O)OCC#CCN | [CH2]OC(C)=O + [C]#CCN | 120.7
ethyl: CCC#CCOC(C)=O | [C]#CCC + [CH2]OC(C)=O | 120.9
methyl: CC#CCOC(C)=O | [C]#CC + [CH2]OC(C)=O | 121.0
H: C#CCOC(C)=O | [C]#C + [CH2]OC(C)=O | 121.0
methoxymethyl: COCC#CCOC(C)=O | [C]#CCOC + [CH2]OC(C)=O | 121.2
allyl: C=CCC#CCOC(C)=O | [C]#CCC=C + [CH2]OC(C)=O | 121.2
chloromethyl: CC(=O)OCC#CCCl | [CH2]OC(C)=O + [C]#CCCl | 121.9
cyanomethyl: CC(=O)OCC#CCC#N | [CH2]OC(C)=O + [C]#CCC#N | 122.2
difluoromethyl: CC(=O)OCC#CC(F)F | [CH2]OC(C)=O + [C]#CC(F)F | 122.2